**Geometry, computed (gas phase, Å, at the energy minimum)**

CC(=O)c1cccc(CCS(C)(=O)=O)c1, C11H14O3S

29
CC(=O)c1cccc(CCS(C)(=O)=O)c1 C11H14O3S
C 1.1354 -2.0478 -1.5038
H -3.1150 0.8036 0.5336
C -3.0122 1.8888 0.5136
H -3.8491 2.3489 1.0281
H -1.3033 0.5663 -0.8958
O -1.3900 -2.1706 -0.8228
H 1.1644 -2.7488 -2.3388
O -1.7434 3.0749 2.1349
H 2.9506 0.4138 -0.5981
H 0.6929 2.8445 2.1260
O 0.0515 -4.1660 -0.4687
C 1.9630 1.6746 0.8306
H -3.0101 2.1963 -0.5321
H 2.8837 1.9779 1.3084
C 0.2668 -2.1915 1.1854
C 0.8221 0.3889 -0.8756
H -0.1016 -0.6247 -2.5124
C -0.3923 0.8966 -0.4171
C 1.9985 0.7924 -0.2462
H 2.0792 -2.1279 -0.9635
H -0.4932 -2.6359 1.8246
H 1.2497 -2.5668 1.4559
C 0.8514 -0.6266 -1.9860
C -0.4380 1.7773 0.6632
S -0.1268 -2.7432 -0.4467
H 0.2239 -1.1073 1.2340
C 0.7481 2.1628 1.2896
H 1.6278 -0.3658 -2.7074
C -1.7341 2.3154 1.1873

Rotational constants (GHz): 0.902, 0.347, 0.297

CC(=O)c1cccc(CCS)c1, C10H12OS

24
CC(=O)c1cccc(CCS)c1 C10H12OS
H -2.0448 3.5750 1.1621
H 1.6069 2.2267 -0.9270
H -0.9101 -0.2320 1.5199
H -2.3417 1.8842 0.7785
O -1.1225 -2.6481 1.3724
C 1.2231 -1.1399 -0.9387
H -1.3749 2.0603 -1.6577
H -0.2272 -4.6919 0.2885
H 0.4039 3.2264 0.8773
C -1.6663 2.7199 0.6037
H 2.4325 0.2094 -2.0863
C 0.2906 1.1503 0.3795
C 0.2645 -3.8291 -0.1481
C -0.2509 2.3752 1.0636
H 0.0781 -3.8053 -1.2217
S -1.7794 3.2235 -1.1342
H 1.3419 -3.9057 -0.0027
C 1.7003 0.1150 -1.2970
C 1.2360 1.2508 -0.6429
C 0.2773 -1.2581 0.0804
H 1.5884 -2.0174 -1.4523
H -0.2770 2.2047 2.1424
C -0.2694 -2.5824 0.5102
C -0.1794 -0.1116 0.7300

Rotational constants (GHz): 1.480, 0.431, 0.384